**Vibrations of O=C(N/C=N\O)C(F)(F)N(C#CF)S(=O)(=O)c1nnns1, C6H3F3N6O4S2, computed (isolated molecules, harmonic)**

Harmonic vibrations (cm^-1): 19, 23, 26, 39, 58, 63, 82, 106, 132, 134, 156, 162, 217, 240, 260, 274, 285, 303, 322, 324, 340, 347, 352, 373, 418, 443, 454, 507, 545, 569, 587, 611, 633, 643, 658, 664, 707, 742, 752, 835, 904, 922, 929, 965, 1021, 1036, 1134, 1143, 1157, 1200, 1217, 1236, 1243, 1290, 1318, 1376, 1410, 1417, 1460, 1552, 1726, 1788, 2456, 3258, 3622, 3855
Zero-point energy: 3.412 eV
Entropy at 298.15 K (vibrations below 60 cm^-1 counted as 60): 621.3 J/(mol K)
Rotational constants (GHz): 0.339, 0.225, 0.162